Calculated positions (Å), displacements from the relaxed shape (Å), forces (eV/Å, ±0.009) and work on the way back, half of force times distance (eV), distorted molecules. Atoms in the order of the SMILES, hydrogens last

# O[C@@H]1C=C[C@H](CF)C=C1

Positions:
O1 -1.967 -1.457 1.298
C2 -1.120 -1.591 0.149
C3 0.319 -1.625 0.705
C4 1.038 -0.556 0.465
C5 0.987 0.714 -0.585
C6 1.084 1.973 -0.090
F7 2.388 2.069 0.330
C8 -0.598 0.535 -1.339
C9 -1.468 -0.283 -0.629
H10 -1.908 -0.691 1.689
H11 -1.403 -2.372 -0.422
H12 0.317 -2.125 1.551
H13 2.226 -0.562 0.730
H14 1.526 0.608 -1.494
H15 0.624 1.814 0.683
H16 1.127 2.793 -0.525
H17 -0.907 1.432 -1.796
H18 -2.463 -0.147 -0.894

Displacements:
O1 0.065 0.113 0.020
C2 0.007 -0.076 -0.021
C3 0.027 -0.138 0.057
C4 -0.133 -0.013 0.156
C5 0.138 0.119 0.023
C6 -0.078 0.043 -0.141
F7 -0.128 0.064 -0.014
C8 -0.018 -0.054 -0.283
C9 -0.011 0.073 0.089
H10 -0.020 0.083 -0.108
H11 -0.085 0.078 -0.060
H12 -0.262 0.159 0.229
H13 0.049 0.012 0.024
H14 0.028 0.075 -0.004
H15 0.011 -0.226 -0.303
H16 0.204 0.034 0.089
H17 -0.010 0.025 -0.102
H18 0.016 0.158 0.175

Forces:
O1 -1.334 -7.960 -2.924
C2 0.822 5.899 2.484
C3 -3.645 3.124 -4.407
C4 6.829 3.239 -1.829
C5 -5.510 -8.405 -5.587
C6 5.205 -2.515 0.145
F7 3.338 -0.025 1.538
C8 1.826 -0.910 5.152
C9 3.383 -0.173 -2.420
H10 0.957 6.417 2.785
H11 -1.013 -2.837 -1.403
H12 1.171 -3.119 3.606
H13 -3.004 -0.037 0.530
H14 1.480 -0.891 -0.301
H15 -5.749 0.802 8.678
H16 -2.167 6.945 -5.042
H17 -0.641 0.697 -0.864
H18 -1.947 -0.249 -0.143

Work:
O1 0.522
C2 0.247
C3 0.390
C4 0.618
C5 0.945
C6 0.267
F7 0.225
C8 0.721
C9 0.133
H10 -0.106
H11 0.026
H12 -0.012
H13 0.067
H14 0.012
H15 1.437
H16 0.327
H17 -0.056
H18 0.048

Sum of the work: 5.812 eV. Energy above the relaxed shape: 6.282 eV

# CC/C=N/OC(=O)CS

Positions:
C1 -0.574 0.393 2.206
C2 -0.899 1.481 1.327
C3 -0.813 1.422 0.001
N4 -0.181 0.267 -0.321
O5 0.044 0.487 -1.754
C6 0.588 -0.646 -2.443
O7 0.723 -0.624 -3.677
C8 0.900 -1.853 -1.422
S9 2.368 -1.504 -0.742
H10 0.297 0.279 2.172
H11 -0.829 0.458 3.330
H12 -1.055 -0.508 1.871
H13 -0.561 2.499 1.881
H14 -2.059 1.612 1.410
H15 -0.880 2.246 -0.738
H16 0.948 -2.690 -2.204
H17 0.177 -1.955 -0.852
H18 1.960 -0.542 0.210

Displacements:
C1 0.076 0.084 -0.055
C2 0.136 -0.028 -0.086
C3 -0.081 0.055 0.042
N4 0.007 -0.036 0.157
O5 0.050 0.073 0.124
C6 0.043 0.053 0.013
O7 0.020 0.058 -0.036
C8 -0.022 -0.001 0.142
S9 -0.116 0.041 -0.046
H10 -0.123 0.161 -0.035
H11 0.083 -0.027 0.029
H12 0.107 0.082 -0.053
H13 -0.031 0.090 0.111
H14 0.045 -0.107 -0.098
H15 0.101 0.073 -0.011
H16 -0.153 0.011 0.012
H17 0.034 0.131 -0.004
H18 -0.020 0.109 0.050

Forces:
C1 -11.432 -0.621 3.066
C2 -5.466 6.130 7.663
C3 4.911 -3.617 -5.572
N4 -1.631 3.679 -2.379
O5 0.951 -2.022 -1.365
C6 -1.049 0.104 -0.971
O7 -0.258 0.116 4.114
C8 2.915 1.133 -10.314
S9 3.659 1.224 3.012
H10 13.261 -2.288 -0.335
H11 0.002 0.646 -1.908
H12 -0.114 -0.537 -0.131
H13 -0.501 -1.869 -1.795
H14 1.190 0.277 0.469
H15 -0.410 -0.761 0.657
H16 0.325 0.747 1.559
H17 -6.643 -1.175 5.436
H18 0.292 -1.164 -1.208

Work:
C1 0.545
C2 0.787
C3 0.415
N4 0.259
O5 0.135
C6 0.026
O7 0.073
C8 0.765
S9 0.256
H10 0.994
H11 0.036
H12 0.025
H13 0.176
H14 0.011
H15 0.052
H16 0.011
H17 0.201
H18 0.097

Sum of the work: 4.864 eV. Energy above the relaxed shape: 4.500 eV

# CS(=O)(=O)O[C@H]1C[C@@H](C=O)CO1

Positions:
C1 -0.167 -2.039 1.634
S2 0.264 -0.470 2.287
O3 -0.882 0.117 3.011
O4 1.384 -0.637 3.099
O5 0.490 0.438 1.030
C6 -0.570 1.159 0.386
C7 0.011 1.946 -0.771
C8 0.253 0.713 -1.842
C9 1.551 -0.088 -1.566
O10 1.634 -1.252 -1.597
C11 -0.958 -0.180 -1.637
O12 -1.459 0.144 -0.179
H13 -1.147 -1.962 1.005
H14 0.610 -2.355 1.032
H15 -0.380 -2.683 2.574
H16 -1.108 1.643 1.049
H17 -0.660 2.577 -1.114
H18 0.889 2.255 -0.513
H19 0.291 1.210 -2.821
H20 2.415 0.608 -1.355
H21 -1.794 0.184 -2.247
H22 -0.716 -1.190 -1.660

Displacements:
C1 0.051 -0.009 -0.031
S2 0.071 -0.004 -0.062
O3 0.072 0.027 0.026
O4 -0.048 -0.066 0.070
O5 -0.019 0.043 -0.016
C6 0.017 0.096 0.018
C7 -0.065 0.108 -0.023
C8 -0.005 -0.016 -0.053
C9 0.012 -0.036 -0.005
O10 0.022 0.002 -0.011
C11 0.030 -0.058 -0.053
O12 -0.022 -0.007 0.061
H13 -0.018 -0.042 -0.082
H14 -0.001 0.000 -0.011
H15 -0.018 0.023 0.071
H16 0.040 0.018 -0.057
H17 -0.053 -0.025 -0.002
H18 -0.116 -0.050 -0.082
H19 -0.025 0.073 -0.021
H20 -0.023 0.043 0.033
H21 -0.002 0.029 0.015
H22 0.051 -0.007 0.021

Forces:
C1 -3.885 -0.052 1.259
S2 -5.428 1.369 2.501
O3 1.485 -1.083 -1.835
O4 2.577 -0.044 -0.172
O5 1.806 0.402 -0.437
C6 0.585 -4.375 -3.973
C7 -1.081 -7.856 -0.152
C8 -0.433 0.862 1.226
C9 -0.273 4.576 -0.052
O10 0.217 -2.919 -0.006
C11 -1.319 3.520 1.969
O12 1.577 0.896 -1.601
H13 1.852 0.085 1.243
H14 1.652 -1.000 -1.038
H15 0.627 0.988 -1.732
H16 -2.457 2.393 3.359
H17 -2.848 3.227 -1.688
H18 5.061 2.714 1.342
H19 0.144 -0.526 0.056
H20 -0.170 -0.672 -0.060
H21 0.244 -0.768 0.033
H22 0.066 -1.736 -0.240

Work:
C1 0.118
S2 0.273
O3 -0.015
O4 0.066
O5 0.005
C6 0.241
C7 0.387
C8 0.038
C9 0.084
O10 0.000
C11 0.174
O12 0.069
H13 0.069
H14 -0.005
H15 0.056
H16 0.123
H17 -0.037
H18 0.416
H19 0.022
H20 0.013
H21 0.011
H22 -0.005

Sum of the work: 2.106 eV. Energy above the relaxed shape: 2.111 eV